Geometry and vibrations (calculated, isolated molecules, Å, at the energy minimum)

OB(O)[C@@H](CCC[C@@]12CCN[C@H]1NCS2)c1cnc[nH]1, C12H21BN4O2S

41
OB(O)[C@@H](CCC[C@@]12CCN[C@H]1NCS2)c1cnc[nH]1 C12H21BN4O2S
H -3.19 3.35 1.76
N -2.74 2.52 1.40
H 0.02 0.72 0.72
C 1.57 -1.37 -0.19
H -0.06 2.72 1.34
N -0.50 3.34 0.67
N 3.14 -3.30 0.25
H -3.52 1.84 -1.40
H 1.66 -0.30 0.02
O 2.00 -2.81 -2.25
H 0.20 -1.81 1.42
C 0.18 -1.83 0.33
C -3.73 1.60 0.77
H 3.28 -0.76 2.23
N 4.25 -2.66 2.06
C -1.66 1.49 -0.38
C 0.21 3.32 -0.59
H -3.35 0.16 -0.86
H 1.96 -2.83 -3.21
C -0.97 -0.97 -0.17
C -1.81 2.83 0.34
H -2.23 3.54 -0.39
B 1.64 -1.57 -1.77
C 3.37 -1.68 1.68
H 0.96 0.19 -2.30
H -3.87 0.73 1.40
H 4.63 -4.55 1.15
H 1.27 3.15 -0.45
H 0.02 -2.87 0.04
C -1.00 0.41 0.50
H -4.70 2.08 0.64
H 0.05 4.25 -1.14
S -0.53 1.97 -1.71
H 2.90 -3.81 -0.58
H -0.90 -0.85 -1.26
O 1.30 -0.63 -2.68
H -1.53 0.34 1.45
C -3.13 1.20 -0.61
C 4.09 -3.62 1.17
H -1.92 -1.49 0.02
C 2.67 -2.05 0.56

Harmonic vibrations (cm^-1): 23, 30, 51, 71, 81, 101, 106, 120, 138, 172, 185, 212, 249, 276, 287, 298, 316, 330, 357, 377, 411, 475, 491, 514, 521, 570, 578, 609, 612, 670, 672, 689, 698, 710, 732, 740, 801, 815, 822, 827, 840, 860, 872, 908, 910, 922, 934, 950, 965, 1001, 1021, 1045, 1046, 1055, 1063, 1071, 1086, 1089, 1117, 1125, 1142, 1144, 1151, 1172, 1202, 1218, 1231, 1236, 1246, 1263, 1266, 1284, 1292, 1298, 1313, 1323, 1337, 1346, 1362, 1376, 1377, 1398, 1400, 1405, 1429, 1433, 1455, 1487, 1494, 1500, 1504, 1507, 1508, 1515, 1534, 1611, 2950, 3025, 3028, 3036, 3044, 3049, 3067, 3072, 3074, 3089, 3090, 3091, 3134, 3157, 3243, 3258, 3520, 3560, 3644, 3676, 3843
Zero-point energy: 915 kJ/mol
Entropy at 298.15 K (vibrations below 60 cm^-1 counted as 60): 587.4 J/(mol K)
Rotational constants (GHz): 0.576, 0.163, 0.155

OB(O)[C@@H](Cl)Nc1nnc(O)s1, C3H5BClN3O3S

17
OB(O)[C@@H](Cl)Nc1nnc(O)s1 C3H5BClN3O3S
B 0.61 1.21 1.58
O -2.76 -2.55 -1.86
O -0.41 2.11 1.49
H 2.20 1.87 0.17
H 1.61 0.05 2.74
S -0.93 -0.70 -2.38
Cl 2.75 -0.36 0.58
N -1.54 -1.68 -0.09
C -1.83 -1.75 -1.34
H -3.14 -3.05 -1.13
C 1.56 0.99 0.30
H -0.56 2.41 0.60
N -0.53 -0.77 0.15
C -0.13 -0.19 -0.93
O 0.90 0.70 2.79
H 1.37 0.88 -1.76
N 0.82 0.82 -0.92

Harmonic vibrations (cm^-1): 44, 61, 78, 102, 158, 172, 246, 293, 355, 384, 390, 430, 442, 482, 514, 536, 591, 595, 600, 609, 639, 695, 705, 778, 796, 886, 1025, 1046, 1101, 1104, 1197, 1207, 1249, 1305, 1378, 1408, 1484, 1522, 1555, 1609, 3104, 3586, 3777, 3843, 3880
Zero-point energy: 287 kJ/mol
Entropy at 298.15 K (vibrations below 60 cm^-1 counted as 60): 454.5 J/(mol K)
Rotational constants (GHz): 1.252, 0.444, 0.409

OB(O)[C@@H](Cl)c1cccnc1, C6H7BClNO2

18
OB(O)[C@@H](Cl)c1cccnc1 C6H7BClNO2
H -2.02 -0.78 2.75
N 1.10 0.37 2.25
C -0.05 0.05 2.86
H -1.46 1.94 -2.47
O -1.33 1.11 -2.01
C 0.28 -0.67 -1.29
H 1.74 0.95 -2.78
C 1.19 0.11 0.95
H -0.41 -1.45 -1.60
H 2.13 0.37 0.48
H -1.83 -1.25 0.30
H -0.10 0.26 3.92
B -0.04 0.68 -2.08
O 0.88 1.38 -2.77
Cl 1.91 -1.28 -1.76
C -1.12 -0.54 2.21
C 0.17 -0.47 0.19
C -1.01 -0.80 0.85

Harmonic vibrations (cm^-1): 4, 40, 79, 167, 187, 244, 311, 354, 402, 468, 471, 536, 578, 628, 634, 676, 724, 759, 806, 853, 866, 946, 970, 1003, 1026, 1042, 1050, 1063, 1137, 1177, 1207, 1218, 1258, 1287, 1373, 1379, 1457, 1462, 1512, 1620, 1638, 3094, 3174, 3178, 3184, 3209, 3815, 3858
Zero-point energy: 348 kJ/mol
Entropy at 298.15 K (vibrations below 60 cm^-1 counted as 60): 420.7 J/(mol K)
Rotational constants (GHz): 1.482, 0.673, 0.564

OB(O)[C@@H](Cn1ncnc1OC(F)(F)F)c1cccc(O)c1, C11H11BF3N3O4

33
OB(O)[C@@H](Cn1ncnc1OC(F)(F)F)c1cccc(O)c1 C11H11BF3N3O4
C -2.79 1.39 -0.13
O 1.25 1.01 1.99
C 0.05 -1.85 -0.30
H -2.33 -1.75 1.03
H 1.97 -2.38 0.57
H -0.43 -2.73 0.14
N 2.51 1.78 0.10
H -4.69 0.79 1.28
H 0.19 0.60 -1.54
O 1.43 -3.33 -1.78
C 2.93 1.04 -0.97
H -3.50 2.21 -0.07
H -0.64 -1.15 -2.78
H 0.93 -1.43 1.65
F 2.13 2.91 2.74
C 1.25 -1.56 0.62
C -0.95 -0.72 -0.27
C 1.02 2.27 2.45
F 0.32 2.99 1.59
C -0.72 0.48 -0.96
O -0.00 -1.86 -2.91
C -2.12 -0.84 0.49
H -1.43 2.44 -1.40
N 2.61 -0.24 -0.94
H 1.66 -3.58 -2.68
C -3.03 0.20 0.55
H 3.50 1.46 -1.78
B 0.52 -2.32 -1.74
C 1.89 0.87 0.81
F 0.31 2.13 3.56
C -1.63 1.52 -0.88
O -4.15 0.00 1.31
N 1.94 -0.34 0.24

Harmonic vibrations (cm^-1): 18, 30, 32, 55, 64, 77, 86, 98, 112, 156, 164, 227, 232, 259, 298, 314, 326, 347, 367, 409, 422, 446, 465, 480, 492, 530, 547, 554, 578, 614, 624, 632, 665, 674, 696, 708, 724, 731, 786, 799, 823, 851, 892, 899, 909, 934, 940, 988, 995, 1008, 1014, 1018, 1033, 1051, 1110, 1127, 1168, 1184, 1209, 1215, 1227, 1243, 1256, 1264, 1282, 1293, 1308, 1315, 1341, 1348, 1348, 1389, 1405, 1445, 1469, 1494, 1512, 1528, 1581, 1584, 1636, 1666, 3019, 3083, 3142, 3171, 3175, 3186, 3202, 3274, 3836, 3841, 3861
Zero-point energy: 622 kJ/mol
Entropy at 298.15 K (vibrations below 60 cm^-1 counted as 60): 600.9 J/(mol K)
Rotational constants (GHz): 0.344, 0.268, 0.182

OB(O)C(F)(F)[C@@]12CCC[C@@H]1CC[C@H]2O, C9H15BF2O3

30
OB(O)C(F)(F)[C@@]12CCC[C@@H]1CC[C@H]2O C9H15BF2O3
C 1.15 1.06 -0.11
F 1.50 -1.82 0.61
H 0.30 1.94 -1.89
O 0.63 0.59 3.26
H 0.64 -0.12 -3.23
C 0.07 -0.02 0.12
H -1.58 0.57 -2.26
H -1.95 -0.23 2.10
C 0.56 -0.99 1.19
H 2.05 1.78 -1.97
H -2.50 -1.16 0.08
C -2.32 -0.19 -0.39
H 2.77 -1.51 2.33
H -2.00 -1.13 -2.34
O 2.44 -0.84 2.93
C -1.32 0.59 0.46
C 0.94 -0.11 -2.18
H -1.31 1.63 0.13
H -0.03 -1.79 -1.18
H -0.23 0.83 2.89
F -0.48 -1.85 1.54
H 0.97 1.95 0.49
O -1.67 0.65 1.84
C -1.57 -0.37 -1.70
B 1.23 -0.37 2.54
H 1.87 -0.67 -2.08
H 2.13 0.66 0.18
C 1.14 1.30 -1.62
C -0.13 -0.71 -1.27
H -3.27 0.33 -0.48

Harmonic vibrations (cm^-1): 64, 76, 102, 148, 169, 195, 206, 235, 250, 299, 310, 325, 374, 399, 435, 453, 470, 492, 541, 566, 571, 591, 612, 641, 686, 711, 830, 842, 872, 884, 900, 929, 950, 960, 982, 1007, 1023, 1036, 1044, 1060, 1075, 1098, 1114, 1118, 1148, 1168, 1172, 1193, 1222, 1225, 1260, 1283, 1298, 1308, 1328, 1333, 1351, 1357, 1366, 1371, 1380, 1407, 1442, 1491, 1493, 1498, 1507, 1509, 1515, 3033, 3035, 3040, 3042, 3049, 3058, 3092, 3095, 3099, 3109, 3112, 3116, 3614, 3804, 3869
Zero-point energy: 655 kJ/mol
Entropy at 298.15 K (vibrations below 60 cm^-1 counted as 60): 475.2 J/(mol K)
Rotational constants (GHz): 0.878, 0.562, 0.477

OB(O)C(F)(F)[C@@]12CCC[C@H]1CC[C@@H]2O, C9H15BF2O3

30
OB(O)C(F)(F)[C@@]12CCC[C@H]1CC[C@@H]2O C9H15BF2O3
C -1.02 0.48 -0.35
H -1.50 -2.80 1.01
H 0.09 -2.64 -0.55
C -0.09 -0.58 0.23
O 2.77 1.57 -0.87
H -1.08 -0.88 2.12
H -0.21 0.57 -2.37
H 3.12 1.94 1.49
H -1.99 0.17 0.04
C -0.65 -1.85 -0.46
C 1.40 -0.48 -0.14
C -0.23 -0.31 1.73
H 0.65 -0.58 2.30
H -0.51 -1.77 -2.64
O -1.80 -2.35 0.22
H -1.96 0.63 -2.31
C -1.08 0.20 -1.84
H 0.27 2.20 0.03
B 2.27 0.84 0.16
H 0.23 1.74 2.40
H 2.56 1.18 -1.72
H -1.48 1.37 2.36
F 1.57 -0.75 -1.49
F 2.04 -1.53 0.50
C -0.54 1.22 1.84
C -1.13 -1.35 -1.85
C -0.67 1.76 0.39
H -1.43 2.53 0.30
O 2.55 1.17 1.44
H -2.15 -1.71 -1.99

Harmonic vibrations (cm^-1): 54, 70, 111, 137, 163, 197, 210, 225, 240, 282, 283, 314, 327, 341, 409, 418, 458, 518, 523, 541, 553, 588, 614, 623, 684, 698, 733, 764, 836, 844, 886, 905, 926, 977, 982, 994, 1002, 1017, 1033, 1042, 1063, 1082, 1105, 1113, 1157, 1163, 1190, 1197, 1220, 1224, 1253, 1271, 1286, 1292, 1305, 1320, 1333, 1340, 1365, 1375, 1420, 1427, 1439, 1469, 1484, 1492, 1510, 1518, 1530, 2986, 3046, 3066, 3066, 3073, 3077, 3080, 3100, 3109, 3122, 3135, 3138, 3834, 3850, 3854
Zero-point energy: 652 kJ/mol
Entropy at 298.15 K (vibrations below 60 cm^-1 counted as 60): 482.3 J/(mol K)
Rotational constants (GHz): 0.866, 0.569, 0.517